Bond lengths and angles of CP(C)[C@@H]1CCC[C@@H](C#C[C@]2(Cl)Cc3n[nH]cc3N2)[C@H](Cl)C1 (computed, gas phase, atoms numbered as in the SMILES, hydrogens last):

bond: length (Å)
C1-P2: 1.838
P2-C3: 1.839
P2-C4: 1.855
C4-C5: 1.533
C5-C6: 1.529
C6-C7: 1.528
C7-C8: 1.540
C8-C9: 1.464
C9#C10: 1.206
C10-C11: 1.450
C11-Cl12: 1.863
C11-C13: 1.553
C13-C14: 1.493
C14:N15: 1.321
N15:N16: 1.349
N16:C17: 1.371
C17:C18: 1.369
C18-N19: 1.404
C8-C20: 1.533
C20-Cl21: 1.801
C20-C22: 1.523
C22-C4: 1.535
N19-C11: 1.443
C18:C14: 1.397

angle: value (degrees)
C1-P2-C3: 98.1
C1-P2-C4: 99.9
C3-P2-C4: 99.6
P2-C4-C5: 109.7
P2-C4-C22: 109.2
C5-C4-C22: 113.5
C4-C5-C6: 114.9
C5-C6-C7: 114.7
C6-C7-C8: 113.5
C7-C8-C9: 109.5
C7-C8-C20: 114.5
C9-C8-C20: 109.5
C8-C9-C10: 177.2
C9-C10-C11: 178.8